Relaxed molecules: computed positions (Å); atoms in the order of the SMILES, hydrogens last

# O=C(OCCCl)OCCCO

atom,x (Å),y (Å),z (Å)
O1,0.348,0.329,-1.826
C2,-0.094,0.468,-0.718
O3,-0.918,1.438,-0.311
C4,-1.275,2.386,-1.327
C5,-2.374,1.820,-2.198
Cl6,-2.882,3.073,-3.355
O7,0.150,-0.321,0.326
C8,1.045,-1.422,0.052
C9,1.164,-2.242,1.315
C10,1.710,-1.462,2.503
O11,0.755,-0.607,3.099
H12,-1.624,3.261,-0.789
H13,-0.402,2.638,-1.924
H14,-3.240,1.548,-1.604
H15,-2.021,0.968,-2.768
H16,2.008,-1.010,-0.249
H17,0.642,-1.999,-0.778
H18,1.838,-3.072,1.091
H19,0.195,-2.666,1.582
H20,2.600,-0.900,2.194
H21,2.015,-2.154,3.285
H22,0.364,-0.075,2.402

# CC/N=C\C=C/c1ccc(C(F)(F)F)cc1

atom,x (Å),y (Å),z (Å)
C1,1.034,-4.883,0.405
C2,0.016,-3.955,1.053
N3,0.652,-2.692,1.398
C4,0.524,-1.694,0.611
C5,-0.155,-1.656,-0.690
C6,-0.509,-0.533,-1.341
C7,-0.424,0.846,-0.841
C8,-0.694,1.182,0.487
C9,-0.604,2.501,0.919
C10,-0.248,3.496,0.020
C11,-0.160,4.930,0.449
F12,-0.266,5.072,1.772
F13,-1.130,5.671,-0.107
F14,1.003,5.483,0.080
C15,0.005,3.183,-1.314
C16,-0.095,1.869,-1.739
H17,0.594,-5.861,0.214
H18,1.896,-5.008,1.057
H19,1.385,-4.470,-0.541
H20,-0.856,-3.831,0.405
H21,-0.334,-4.399,1.983
H22,1.015,-0.774,0.920
H23,-0.313,-2.597,-1.200
H24,-0.892,-0.635,-2.350
H25,-1.001,0.415,1.183
H26,-0.817,2.752,1.947
H27,0.273,3.964,-2.011
H28,0.098,1.624,-2.775

# C/C=C/C=N\C(F)(F)F

atom,x (Å),y (Å),z (Å)
C1,-2.203,1.351,-0.682
C2,-0.726,1.273,-0.504
C3,-0.071,0.189,-0.069
C4,1.380,0.222,0.058
N5,2.190,-0.689,0.448
C6,1.656,-1.943,0.830
F7,2.638,-2.757,1.190
F8,0.817,-1.850,1.874
F9,0.987,-2.549,-0.163
H10,-2.621,2.158,-0.080
H11,-2.683,0.417,-0.397
H12,-2.451,1.568,-1.721
H13,-0.150,2.161,-0.750
H14,-0.609,-0.712,0.185
H15,1.847,1.164,-0.219

# CC(C)c1cc(CCl)on1

atom,x (Å),y (Å),z (Å)
C1,-1.596,-1.726,0.640
C2,-0.312,-1.635,-0.181
C3,0.878,-2.184,0.603
C4,-0.057,-0.222,-0.601
C5,0.181,0.916,0.227
C6,0.347,1.923,-0.659
C7,0.625,3.379,-0.542
Cl8,0.846,3.855,1.151
O9,0.227,1.470,-1.917
N10,-0.032,0.094,-1.870
H11,-2.451,-1.358,0.077
H12,-1.789,-2.760,0.924
H13,-1.512,-1.137,1.555
H14,-0.433,-2.214,-1.097
H15,1.793,-2.139,0.015
H16,1.034,-1.611,1.518
H17,0.698,-3.220,0.882
H18,0.221,0.974,1.299
H19,-0.200,3.961,-0.943
H20,1.533,3.636,-1.081

# Nc1ccc(/C=C/C=N\B(O)O)cc1

atom,x (Å),y (Å),z (Å)
N1,0.048,3.967,-2.861
C2,-0.055,3.010,-1.857
C3,-0.765,3.275,-0.685
C4,-0.906,2.293,0.283
C5,-0.354,1.019,0.121
C6,-0.533,0.027,1.173
C7,-0.125,-1.254,1.166
C8,-0.374,-2.125,2.308
N9,-0.073,-3.356,2.400
B10,0.609,-4.166,1.426
O11,1.944,-4.001,1.202
O12,-0.044,-5.171,0.761
C13,0.355,0.764,-1.061
C14,0.501,1.737,-2.031
H15,0.837,3.856,-3.474
H16,-0.053,4.919,-2.549
H17,-1.205,4.253,-0.535
H18,-1.455,2.518,1.187
H19,-1.059,0.377,2.057
H20,0.405,-1.682,0.324
H21,-0.876,-1.645,3.152
H22,2.284,-4.685,0.622
H23,-0.960,-5.239,1.032
H24,0.803,-0.207,-1.223
H25,1.049,1.516,-2.938

# C#C/C(=C/C=C)C(=O)c1ccc(OC)cc1

atom,x (Å),y (Å),z (Å)
C1,-2.042,-2.417,-1.550
C2,-1.698,-2.078,-0.443
C3,-1.259,-1.700,0.861
C4,-2.116,-1.738,1.909
C5,-1.814,-1.381,3.279
C6,-2.754,-1.435,4.234
C7,0.184,-1.305,1.032
O8,0.842,-1.783,1.938
C9,0.772,-0.324,0.088
C10,-0.009,0.505,-0.710
C11,0.576,1.453,-1.544
C12,1.964,1.563,-1.586
O13,2.636,2.441,-2.366
C14,1.865,3.302,-3.184
C15,2.758,0.734,-0.785
C16,2.166,-0.191,0.047
H17,-2.348,-2.717,-2.521
H18,-3.135,-2.045,1.706
H19,-0.807,-1.078,3.521
H20,-2.532,-1.168,5.256
H21,-3.763,-1.754,4.008
H22,-1.086,0.425,-0.683
H23,-0.054,2.090,-2.146
H24,1.219,3.942,-2.581
H25,1.259,2.734,-3.891
H26,2.578,3.913,-3.727
H27,3.832,0.843,-0.837
H28,2.766,-0.829,0.679